Distorted molecules, calculated positions (Å) and forces (kJ/mol/Å, ±0.9). Atoms in the order of the SMILES, hydrogens last

## COC[C@@H]1CC[C@@H](CC#N)C1=O

Energy above the relaxed shape: 101.2 kJ/mol

25
positions, forces
C -1.084 -3.376 0.051 -618.5 7.3 -489.8
O -0.904 -2.028 0.113 137.0 41.5 106.3
C 0.202 -1.896 0.978 49.6 109.3 32.5
C 0.590 -0.434 1.005 11.2 4.9 8.0
C -0.507 0.546 1.435 3.5 -0.1 -0.2
C -0.222 1.819 0.626 1.4 -0.4 2.2
C 0.191 1.280 -0.741 0.6 -0.9 -1.9
C 0.971 2.215 -1.653 0.0 0.0 1.6
C 0.175 3.381 -2.034 0.7 0.1 -0.5
N -0.476 4.296 -2.308 -0.8 0.3 -0.1
C 0.991 0.036 -0.392 2.6 -0.8 2.6
O 1.832 -0.476 -1.088 -2.0 0.2 0.6
H -0.429 -3.936 -0.534 177.1 -71.6 -33.7
H -2.108 -3.397 -0.754 241.7 -36.7 193.1
H -1.529 -3.857 0.861 4.1 -59.5 186.9
H 1.045 -2.488 0.607 -1.8 2.4 -1.5
H -0.056 -2.250 1.983 -1.5 1.1 -2.7
H 1.477 -0.322 1.635 0.9 2.6 -0.6
H -1.478 0.142 1.152 -3.4 -0.2 -0.4
H -0.511 0.723 2.508 -0.3 -0.1 -0.4
H -1.072 2.495 0.576 -1.2 0.5 -0.5
H 0.616 2.367 1.067 -0.4 -0.4 0.0
H -0.703 0.919 -1.260 -0.6 0.4 -0.3
H 1.286 1.683 -2.549 0.0 0.3 -0.4
H 1.874 2.563 -1.149 -0.1 -0.2 -0.4

## C#C[C@@](N)(C#N)CSC

Energy above the relaxed shape: 971.8 kJ/mol

17
positions, forces
C 2.705 0.689 -1.745 1847.6 383.4 -693.8
C 1.737 0.406 -1.391 -1902.1 -365.4 591.8
C 0.334 0.454 -0.929 359.5 -745.2 400.8
N -0.486 1.230 -1.595 -273.4 674.1 1181.8
C -0.166 -1.088 -0.933 380.7 1161.8 95.4
N -0.468 -2.108 -1.126 -321.8 -1039.0 -163.8
C 0.667 0.514 0.710 -966.1 1862.3 -1101.4
S -1.233 0.460 1.569 13.4 202.3 -104.6
C -1.235 -1.119 2.282 -1397.2 -260.2 -975.8
H 3.659 0.652 -2.202 21.6 51.6 12.6
H -0.833 1.084 -2.354 -332.5 -287.8 -1131.5
H -1.579 1.346 -1.054 413.5 -40.1 -96.5
H 0.561 1.632 0.964 194.3 -185.7 11.9
H 0.814 -0.166 1.170 515.1 -1474.1 951.1
H -2.324 -1.377 2.746 280.8 99.3 -41.8
H -0.507 -1.172 2.757 1081.3 -183.6 796.4
H -1.325 -1.890 1.310 85.4 146.5 267.6